Proton affinities (calculated, gas phase, 298.15 K, from a machine-learned potential, ±0.4 kcal/mol):

NCSCC(F)(F)F:

ion formed: atom; proton affinity (kcal/mol)
[NH3+]CSCC(F)(F)F: N; 213.0

NCSCC(N)=O:

NC(=O)CSC[NH3+]: N; 230.8
NC[SH+]CC(N)=O: S; 206.0

NCSCC=O:

[NH3+]CSCC=O: N; 221.9
NC[SH+]CC=O: S; 199.9